Enthalpies of homolysis (computed, isolated molecules, 298.15 K, ±0.5 kcal/mol):

CSc1cc(Br)cc(C2CC2)c1

bond,radicals formed,enthalpy of homolysis (kcal/mol)
C-S,[CH3] (methyl radical) + [S]c1cc(Br)cc(C2CC2)c1,68.2
C-S,C[S] + Brc1c[c]cc(C2CC2)c1,86.6
C-Br,CSc1c[c]cc(C2CC2)c1 + [Br] (bromine atom),82.2
C-C,CSc1c[c]cc(Br)c1 + [CH]1CC1,113.1
C-H,[CH2]Sc1cc(Br)cc(C2CC2)c1 + [H] (hydrogen atom),94.2
C-H,CSc1[c]c(Br)cc(C2CC2)c1 + [H] (hydrogen atom),113.9
C-H,CSc1cc(Br)[c]c(C2CC2)c1 + [H] (hydrogen atom),114.1
C-H,CSc1cc(Br)cc([C]2CC2)c1 + [H] (hydrogen atom),98.2
C-H,CSc1cc(Br)cc(C2[CH]C2)c1 + [H] (hydrogen atom),108.3
C-H,CSc1[c]c(C2CC2)cc(Br)c1 + [H] (hydrogen atom),113.4

OB(O)N1CCCCC1

bond,radicals formed,enthalpy of homolysis (kcal/mol)
B-O,[OH] (hydroxyl radical) + O[B]N1CCCCC1,142.5
B-N,O[B]O + C1CC[N]CC1,117.9
O-H,[O]B(O)N1CCCCC1 + [H] (hydrogen atom),113.0
C-H,OB(O)N1[CH]CCCC1 + [H] (hydrogen atom),93.5
C-H,OB(O)N1C[CH]CCC1 + [H] (hydrogen atom),100.3
C-H,OB(O)N1CC[CH]CC1 + [H] (hydrogen atom),98.9

C[Si](C)(C)C(O)CC(F)F

bond,radicals formed,enthalpy of homolysis (kcal/mol)
C-Si,[CH3] (methyl radical) + C[Si](C)C(O)CC(F)F,93.1
C-Si,C[Si](C)C + O[CH]CC(F)F,81.4
C-O,C[Si](C)(C)[CH]CC(F)F + [OH] (hydroxyl radical),89.2
C-C,C[Si](C)(C)[CH]O + [CH2]C(F)F,83.5
C-C,[CH2]C(O)[Si](C)(C)C + F[CH]F,93.4
C-F,C[Si](C)(C)C(O)C[CH]F + [F] (fluorine atom),121.4
C-H,[CH2][Si](C)(C)C(O)CC(F)F + [H] (hydrogen atom),101.2
C-H,C[Si](C)(C)[C](O)CC(F)F + [H] (hydrogen atom),88.2
O-H,C[Si](C)(C)C([O])CC(F)F + [H] (hydrogen atom),94.5
C-H,C[Si](C)(C)C(O)[CH]C(F)F + [H] (hydrogen atom),99.3
C-H,C[Si](C)(C)C(O)C[C](F)F + [H] (hydrogen atom),101.2

C=CCCc1cccc(OC(C)=O)c1

bond,radicals formed,enthalpy of homolysis (kcal/mol)
C-C,[CH]=C (vinyl radical) + [CH2]Cc1cccc(OC(C)=O)c1,101.1
C-C,[CH2]C=C (allyl radical) + [CH2]c1cccc(OC(C)=O)c1,63.4
C-C,[CH2]CC=C + CC(=O)Oc1c[c]ccc1,103.8
C-O,C=CCCc1c[c]ccc1 + CC([O])=O,100.3
C-O,C=CCCc1cccc([O])c1 + C[C]=O (acetyl radical),76.3
C-C,C=CCCc1cccc(O[C]=O)c1 + [CH3] (methyl radical),94.0
C-H,[CH]=CCCc1cccc(OC(C)=O)c1 + [H] (hydrogen atom),111.6
C-H,C=[C]CCc1cccc(OC(C)=O)c1 + [H] (hydrogen atom),107.8
C-H,C=C[CH]Cc1cccc(OC(C)=O)c1 + [H] (hydrogen atom),86.3
C-H,C=CC[CH]c1cccc(OC(C)=O)c1 + [H] (hydrogen atom),88.7
C-H,C=CCCc1[c]ccc(OC(C)=O)c1 + [H] (hydrogen atom),113.2
C-H,C=CCCc1c[c]cc(OC(C)=O)c1 + [H] (hydrogen atom),112.8
C-H,C=CCCc1cc[c]c(OC(C)=O)c1 + [H] (hydrogen atom),114.9
C-H,[CH2]C(=O)Oc1cccc(CCC=C)c1 + [H] (hydrogen atom),98.8
C-H,C=CCCc1[c]c(OC(C)=O)ccc1 + [H] (hydrogen atom),113.2